Conformers, computed (isolated molecules, atoms numbered as in the SMILES, hydrogens last, machine-learned potential, ±0.1 kcal/mol)

**CC(=O)[C@H](c1cnno1)[C@@H](Cc1nn[nH]c1C(F)F)C(F)(F)F**

conformer: shape | energy above the lowest (kcal/mol)
- 1: C1-C2-C4-C5 -103°; C2-C4-C5-C6 -38°; C2-C4-C10-C11 164°; C4-C10-C11-C12 -80°; C10-C11-C12-N13 -42° | 0.00
- 2: C1-C2-C4-C5 -161°; C2-C4-C5-C6 107°; C2-C4-C10-C11 70°; C4-C10-C11-C12 -61°; C10-C11-C12-N13 -56° | 0.66
- 3: C1-C2-C4-C5 -46°; C2-C4-C5-C6 128°; C2-C4-C10-C11 73°; C4-C10-C11-C12 -158°; C10-C11-C12-N13 -117° | 2.42
- 4: C1-C2-C4-C5 -92°; C2-C4-C5-C6 116°; C2-C4-C10-C11 166°; C4-C10-C11-C12 66°; C10-C11-C12-N13 -66° | 2.50

**O=C[C@H](F)COc1ccccc1**

- 1: O1-C2-C3-F4 -173°; C2-C3-C5-O6 54°; C3-C5-O6-C7 -180°; C5-O6-C7-C8 -179° | 0.00
- 2: O1-C2-C3-F4 168°; C2-C3-C5-O6 -170°; C3-C5-O6-C7 -178°; C5-O6-C7-C8 -5° | 0.36
- 3: O1-C2-C3-F4 175°; C2-C3-C5-O6 -162°; C3-C5-O6-C7 77°; C5-O6-C7-C8 -177° | 0.72